Reaction energies (computed, isolated molecules, 298.15 K, machine-learned potential, ±0.8 kcal/mol)

reaction	ΔH (kcal/mol)	ΔG (kcal/mol)
C1CCC2COCCNC2SC1 + chlorine, ClCl = ClC1CCC2COCCNC2SC1 + hydrogen chloride, Cl	-31.2	-30.5